## Computed bond dissociation enthalpies (gas phase, 298.15 K, some bonds left out, from a machine-learned potential, ±1.8 kJ/mol)

### NCC(O)N=O

| bond | radicals formed | bond dissociation enthalpy (kJ/mol) |
| --- | --- | --- |
| N-H | [NH]CC(O)N=O + [H] (hydrogen atom) | 426 |
| C-N | [NH2] (amino radical) + [CH2]C(O)N=O | 363 |
| C-O | NC[CH]N=O + [OH] (hydroxyl radical) | 293 |
| C-H | NC[C](O)N=O + [H] (hydrogen atom) | 290 |
| C-C | [CH2]N + O=N[CH]O | 241 |
| C-N | NC[CH]O + [N]=O | 163 |

### N#CCCC(=S)OCN

| bond | radicals formed | bond dissociation enthalpy (kJ/mol) |
| --- | --- | --- |
| C-C | [C]#N + [CH2]CC(=S)OCN | 503 |
| N-H | N#CCCC(=S)OC[NH] + [H] (hydrogen atom) | 438 |
| C-H | N#CCCC(=S)O[CH]N + [H] (hydrogen atom) | 407 |
| C-O | N#CCC[C]=S + NC[O] | 403 |
| C-H | N#C[CH]CC(=S)OCN + [H] (hydrogen atom) | 391 |
| C-N | [CH2]OC(=S)CCC#N + [NH2] (amino radical) | 384 |
| C-H | N#CC[CH]C(=S)OCN + [H] (hydrogen atom) | 371 |
| C-C | [CH2]CC#N + NCO[C]=S | 368 |
| C-C | [CH2]C#N + [CH2]C(=S)OCN | 299 |
| C-O | N#CCCC([O])=S + [CH2]N | 267 |

### C#CCCC=O

| bond | radicals formed | bond dissociation enthalpy (kJ/mol) |
| --- | --- | --- |
| C-H | [C]#CCCC=O + [H] (hydrogen atom) | 558 |
| C-C | [C]#C + [CH2]CC=O | 522 |
| C-H | C#CC[CH]C=O + [H] (hydrogen atom) | 385 |
| C-H | C#CCC[C]=O + [H] (hydrogen atom) | 375 |
| C-H | C#C[CH]CC=O + [H] (hydrogen atom) | 375 |
| C-C | C#CC[CH2] + [CH]=O (formyl radical) | 354 |
| C-C | C#C[CH2] + [CH2]C=O | 301 |